Electron affinities of radicals (calculated, isolated molecules, 298.15 K, ±1.9 kJ/mol):

radical	anion	electron affinity (kJ/mol)
[S]c1ncc(Cl)cn1	[S-]c1ncc(Cl)cn1	290